## Calculated bond dissociation enthalpies (isolated molecules, 298.15 K, from a machine-learned potential, ±0.02 eV)

### NCc1ncc(O)cn1

bond	radicals formed	bond dissociation enthalpy (eV)
C-N	[NH2] + [CH2]c1ncc(O)cn1	3.272
C-C	[CH2]N + Oc1cn[c]nc1	4.143
C-O	NCc1nc[c]cn1 + [OH]	4.819
N-H	[NH]Cc1ncc(O)cn1 + [H]	4.337
C-H	N[CH]c1ncc(O)cn1 + [H]	3.342
C-H	NCc1n[c]c(O)cn1 + [H]	4.553
O-H	NCc1ncc([O])cn1 + [H]	3.831

### Nc1cnc(Br)nc1

bond	radicals formed	bond dissociation enthalpy (eV)
C-N	[NH2] + Brc1nc[c]cn1	4.589
C-Br	Nc1cn[c]nc1 + [Br]	3.405
N-H	[NH]c1cnc(Br)nc1 + [H]	4.004
C-H	Nc1[c]nc(Br)nc1 + [H]	4.626

### Nc1cnc(F)nc1

bond	radicals formed	bond dissociation enthalpy (eV)
C-N	[NH2] + Fc1nc[c]cn1	4.579
C-F	Nc1cn[c]nc1 + [F]	5.604
N-H	[NH]c1cnc(F)nc1 + [H]	3.990
C-H	Nc1[c]nc(F)nc1 + [H]	4.655

### Nc1cnc(N)nc1

bond	radicals formed	bond dissociation enthalpy (eV)
C-N	[NH2] + Nc1nc[c]cn1	4.492
C-N	Nc1cn[c]nc1 + [NH2]	4.745
N-H	[NH]c1cnc(N)nc1 + [H]	3.778
C-H	Nc1[c]nc(N)nc1 + [H]	4.592
N-H	[NH]c1ncc(N)cn1 + [H]	4.224